**Computed proton affinities (isolated molecules, 298.15 K, from a machine-learned potential, ±0.02 eV)**

CSC(=O)CS(C)=O:

ion formed: atom | proton affinity (eV)
CSC(=O)CS(C)=[OH+]: O | 9.315

CSC(=O)Cc1ccco1:

CSC(=[OH+])Cc1ccco1: O | 8.921
C[SH+]C(=O)Cc1ccco1: S | 8.371

CSC(C)=O:

CSC(C)=[OH+]: O | 8.631
C[SH+]C(C)=O: S | 8.105

CSCC(=O)C1CC1:

CSCC(=[OH+])C1CC1: O | 9.084
C[SH+]CC(=O)C1CC1: S | 8.890